Proton affinities, computed (isolated molecules, 298.15 K, machine-learned potential, ±3 kJ/mol):

**O=C(Nc1nnno1)c1[nH]cc2cnccc12**

ion formed	atom	proton affinity (kJ/mol)
O=C(Nc1nnno1)c1[nH]cc2c[nH+]ccc12	N	969
O=C(Nc1[nH+]nno1)c1[nH]cc2cnccc12	N	884
[OH+]=C(Nc1nnno1)c1[nH]cc2cnccc12	O	853
O=C(Nc1n[nH+]no1)c1[nH]cc2cnccc12	N	800
O=C(Nc1nn[nH+]o1)c1[nH]cc2cnccc12	N	776

**O=C(Nc1nnon1)Nc1nnsn1**

ion formed	atom	proton affinity (kJ/mol)
O=C(Nc1nnon1)Nc1nsn[nH+]1	N	866
[OH+]=C(Nc1nnon1)Nc1nnsn1	O	854
O=C(Nc1nnon1)Nc1nns[nH+]1	N	832
O=C(Nc1nnsn1)Nc1nno[nH+]1	N	826
O=C(Nc1nnsn1)Nc1non[nH+]1	N	818
O=C(Nc1nnon1)Nc1n[nH+]sn1	N	790
O=C(Nc1n[nH+]on1)Nc1nnsn1	N	734

**O=C(Nc1nnsn1)NC1(F)CCNCCC1O**

ion formed	atom	proton affinity (kJ/mol)
O=C(Nc1nnsn1)NC1(F)CC[NH2+]CCC1O	N	984
OC1CCNCCC1(F)NC(=[OH+])Nc1nnsn1	O	921
O=C(Nc1nsn[nH+]1)NC1(F)CCNCCC1O	N	907
O=C(Nc1nns[nH+]1)NC1(F)CCNCCC1O	N	883
O=C(Nc1n[nH+]sn1)NC1(F)CCNCCC1O	N	798

**O=C(Nc1nnsn1)Nc1nnns1**

ion formed	atom	proton affinity (kJ/mol)
O=C(Nc1nnsn1)Nc1n[nH+]ns1	N	882
O=C(Nc1nnsn1)Nc1[nH+]nns1	N	876
O=C(Nc1nnsn1)Nc1nn[nH+]s1	N	869
O=C(Nc1nsn[nH+]1)Nc1nnns1	N	856
[OH+]=C(Nc1nnsn1)Nc1nnns1	O	846
O=C(Nc1nns[nH+]1)Nc1nnns1	N	825
O=C(Nc1n[nH+]sn1)Nc1nnns1	N	781

**O=C(Nc1snnc1C(F)(F)F)c1nccc2nccnc12**

ion formed	atom	proton affinity (kJ/mol)
O=C(Nc1snnc1C(F)(F)F)c1[nH+]ccc2nccnc12	N	915
O=C(Nc1s[nH+]nc1C(F)(F)F)c1nccc2nccnc12	N	914
O=C(Nc1sn[nH+]c1C(F)(F)F)c1nccc2nccnc12	N	904
O=C(Nc1snnc1C(F)(F)F)c1nccc2ncc[nH+]c12	N	902
[OH+]=C(Nc1snnc1C(F)(F)F)c1nccc2nccnc12	O	894
O=C(Nc1snnc1C(F)(F)F)c1nccc2[nH+]ccnc12	N	837

**O=C(O)C(=Nc1ncsn1)c1cc2c(cc1[N+](=O)[O-])CC2C(F)F**

ion formed	atom	proton affinity (kJ/mol)
O=C(O)C(=[NH+]c1ncsn1)c1cc2c(cc1[N+](=O)[O-])CC2C(F)F	N	920
O=C(O)C(=Nc1nsc[nH+]1)c1cc2c(cc1[N+](=O)[O-])CC2C(F)F	N	904
O=C(O)C(=Nc1ncs[nH+]1)c1cc2c(cc1[N+](=O)[O-])CC2C(F)F	N	894
O=[N+]([O-])c1cc2c(cc1C(=Nc1ncsn1)C(O)=[OH+])C(C(F)F)C2	O	843

**O=C(O)C(=O)c1ccc2cc[nH]c2c1Cl**

ion formed	atom	proton affinity (kJ/mol)
O=C(O)C(=[OH+])c1ccc2cc[nH]c2c1Cl	O	866
O=C(C(O)=[OH+])c1ccc2cc[nH]c2c1Cl	O	823

**O=C(O)C(C#Cc1cc2[nH]cnc2nn1)c1cccnc1**

ion formed	atom	proton affinity (kJ/mol)
O=C(O)C(C#Cc1cc2[nH]cnc2nn1)c1ccc[nH+]c1	N	973
O=C(O)C(C#Cc1cc2[nH]cnc2n[nH+]1)c1cccnc1	N	972
O=C(O)C(C#Cc1cc2[nH]cnc2[nH+]n1)c1cccnc1	N	954
O=C(O)C(C#Cc1cc2[nH]c[nH+]c2nn1)c1cccnc1	N	913